Distorted molecules: calculated positions (Å), relaxed positions (Å), forces (eV/Å, ±0.009) and work on the way back, half of force times distance (eV); atoms in the order of the SMILES, hydrogens last

# C#C/C=C\[C@@H]1C[C@@H]1C(C)(C)C

27
positions, relaxed positions, forces, work
C -3.41 -1.83 -2.15 -3.39 -1.70 -2.14 7.41 14.25 0.69 1.00
C -2.70 -0.50 -2.04 -2.84 -0.63 -2.00 -8.66 -16.80 -1.30 1.67
C -2.21 0.66 -1.94 -2.20 0.63 -1.87 5.13 4.25 6.25 0.18
C -1.41 1.03 -0.73 -1.52 1.00 -0.77 -9.44 -16.04 -2.33 0.81
C -1.36 0.17 0.44 -1.41 0.19 0.45 -2.80 -1.03 -1.02 0.05
C -0.69 0.79 1.65 -0.88 0.80 1.72 -6.20 1.67 6.61 0.83
C -0.13 -0.30 1.08 -0.09 -0.27 1.05 6.08 -0.89 -4.63 0.18
C 1.29 -0.19 0.40 1.29 -0.12 0.44 -2.01 1.95 0.06 0.07
C 1.57 1.38 -0.02 1.62 1.29 -0.06 4.84 -6.07 -0.83 0.41
C 2.27 -0.52 1.47 2.31 -0.49 1.52 -0.35 0.53 3.47 0.09
C 1.38 -1.14 -0.84 1.41 -1.10 -0.73 -5.30 0.44 7.15 0.32
H -3.86 -2.71 -2.13 -3.86 -2.64 -2.25 -1.83 -3.86 0.10 -0.14
H -2.25 1.29 -2.72 -2.26 1.31 -2.71 -0.09 2.51 -2.53 0.01
H -1.05 1.80 -0.81 -1.06 1.98 -0.77 7.16 14.99 -0.95 1.29
H -2.20 -0.66 0.55 -2.21 -0.54 0.55 1.57 2.39 -0.31 0.14
H -1.33 0.50 2.64 -1.38 0.58 2.65 1.62 1.07 -2.18 -0.01
H -0.53 1.85 1.68 -0.52 1.82 1.63 0.86 0.19 -0.48 0.01
H -0.21 -1.22 1.47 -0.19 -1.25 1.51 -0.41 -2.68 1.73 0.07
H 2.73 1.23 -0.41 2.66 1.32 -0.38 -2.44 1.07 1.29 0.15
H 1.43 1.99 0.77 1.49 2.03 0.73 0.09 1.93 2.42 -0.01
H 1.11 1.69 -0.85 1.01 1.57 -0.91 -2.01 0.91 -2.80 0.13
H 2.06 -1.55 1.93 2.13 -1.50 1.89 0.64 1.39 -0.82 0.07
H 3.27 -0.40 1.09 3.32 -0.44 1.13 0.77 -0.46 -0.08 0.03
H 2.25 0.26 2.44 2.24 0.20 2.37 -0.24 -1.88 -2.53 0.15
H 2.27 -1.08 -1.04 2.41 -1.07 -1.16 9.92 0.98 -3.61 0.92
H 1.30 -2.12 -0.50 1.22 -2.12 -0.39 -1.06 -1.88 0.40 0.06
H 0.72 -0.78 -1.45 0.69 -0.86 -1.51 -3.24 1.08 -3.78 0.12

Sum of the work: 8.61 eV. Energy above the relaxed shape: 9.15 eV

# C=C[C@@H](N/C=C\Oc1ccccc1)C(C)=O

31
positions, relaxed positions, forces, work
C 1.78 0.15 -0.40 1.71 0.01 -0.40 2.14 -16.72 -1.57 1.10
C 1.44 -1.21 -0.02 1.38 -1.25 -0.16 1.12 0.41 -4.50 0.27
C 0.40 -1.83 1.08 0.54 -1.71 1.01 8.25 12.05 2.66 1.21
N -0.53 -2.55 0.70 -0.56 -2.56 0.63 -7.43 -5.02 -3.14 0.25
C -1.45 -2.25 -0.27 -1.47 -2.19 -0.35 -0.79 7.21 -1.08 0.27
C -1.83 -0.84 -0.69 -1.90 -0.96 -0.65 -0.45 -11.23 -1.03 0.67
O -1.63 0.14 0.07 -1.53 0.14 0.09 1.28 2.97 3.33 0.10
C -1.34 1.25 -0.58 -1.33 1.32 -0.59 -0.18 4.83 -0.49 0.17
C -1.10 1.35 -1.95 -1.10 1.38 -1.96 0.54 -1.58 -2.20 -0.01
C -0.90 2.64 -2.53 -0.88 2.62 -2.55 1.46 -2.76 -3.93 0.08
C -0.92 3.77 -1.75 -0.89 3.78 -1.80 2.06 4.41 -9.72 0.30
C -1.27 3.71 -0.56 -1.12 3.70 -0.42 -1.00 1.57 14.13 0.91
C -1.40 2.49 0.17 -1.34 2.48 0.18 -0.05 -2.59 -1.43 0.00
C 1.41 -2.44 1.86 1.45 -2.51 1.93 4.06 -7.42 2.73 0.44
C 2.39 -1.74 2.81 2.34 -1.73 2.86 -0.24 1.00 1.17 0.04
O 1.58 -3.78 1.84 1.46 -3.72 1.89 -1.43 5.67 -0.46 0.24
H 1.33 0.69 0.09 1.36 0.82 0.24 -7.89 11.44 9.02 1.30
H 2.34 0.31 -1.14 2.32 0.29 -1.25 4.03 1.34 -5.29 0.24
H 1.76 -2.10 -0.82 1.72 -2.05 -0.82 -0.44 2.14 2.14 0.06
H 0.27 -0.62 1.60 0.18 -0.83 1.54 -0.74 -3.41 -0.73 0.41
H -0.29 -3.51 0.64 -0.28 -3.53 0.61 0.42 -1.30 0.54 0.01
H -1.83 -3.07 -0.76 -1.92 -3.01 -0.89 -0.90 -1.30 -1.15 0.08
H -2.59 -0.79 -1.46 -2.64 -0.80 -1.41 0.07 0.20 -0.08 0.00
H -1.02 0.31 -2.56 -1.06 0.47 -2.54 -0.15 2.96 1.31 0.25
H -0.54 2.69 -3.76 -0.70 2.67 -3.62 -1.25 -0.13 3.86 0.37
H -0.72 4.84 -2.27 -0.72 4.74 -2.27 -0.42 -2.79 1.25 0.14
H -1.15 4.72 0.33 -1.12 4.60 0.18 -0.64 -2.81 -3.24 0.40
H -1.52 2.19 1.22 -1.53 2.40 1.24 -0.16 1.53 -0.19 0.16
H 1.70 -1.38 3.67 1.72 -1.30 3.65 1.39 -0.65 -1.11 0.00
H 2.87 -0.81 2.42 2.81 -0.90 2.32 -0.68 -0.64 -0.02 0.05
H 3.27 -2.38 3.20 3.09 -2.37 3.29 -1.96 0.62 -0.78 0.14

Sum of the work: 9.64 eV. Energy above the relaxed shape: 9.76 eV

# O=C[C@@H](/C=C/F)C1CC1

18
positions, relaxed positions, forces, work
O -2.66 1.50 0.28 -2.66 1.50 0.28 0.06 -0.06 0.04 0.00
C -1.94 0.59 0.62 -1.94 0.59 0.62 -0.13 0.33 -0.24 0.00
C -0.79 0.05 -0.20 -0.79 0.05 -0.20 1.00 -1.44 2.33 0.00
C -0.41 0.79 -1.34 -0.58 0.85 -1.45 -10.41 1.23 -3.25 1.10
C 0.61 1.22 -1.89 0.61 1.22 -1.89 6.61 1.33 -1.23 0.00
F 0.74 1.94 -3.02 0.74 1.94 -3.02 -0.66 -0.22 0.26 0.00
C 0.43 -0.07 0.68 0.43 -0.07 0.68 -0.01 -0.49 0.75 0.00
C 0.55 -1.25 1.60 0.55 -1.25 1.60 0.10 0.03 0.14 0.00
C 1.44 -1.15 0.40 1.44 -1.15 0.40 -0.03 0.03 -0.02 0.00
H -2.09 0.07 1.58 -2.09 0.07 1.58 0.06 -0.05 -0.08 0.00
H -1.09 -0.97 -0.47 -1.09 -0.97 -0.47 0.01 0.05 -0.08 0.00
H -1.46 1.15 -2.01 -1.46 1.15 -2.01 2.87 -0.95 1.77 0.00
H 1.56 1.01 -1.43 1.56 1.01 -1.43 0.57 0.25 -0.32 0.00
H 0.82 0.87 1.05 0.82 0.87 1.05 -0.03 0.00 -0.03 0.00
H -0.24 -1.99 1.58 -0.24 -1.99 1.58 -0.01 0.01 0.00 0.00
H 0.99 -1.10 2.57 0.99 -1.10 2.57 0.00 -0.04 -0.02 0.00
H 1.24 -1.80 -0.44 1.24 -1.80 -0.44 0.01 -0.02 -0.02 0.00
H 2.48 -0.93 0.56 2.48 -0.93 0.56 -0.02 0.00 -0.01 0.00

Sum of the work: 1.10 eV. Energy above the relaxed shape: 1.27 eV

# O=C(CCO)[C@@H](O)F

15
positions, relaxed positions, forces, work
O -0.45 -1.46 -0.16 -0.44 -1.43 -0.16 0.11 1.70 0.76 0.03
C -0.47 -0.28 0.21 -0.48 -0.27 0.20 -0.98 -1.62 -0.61 0.00
C 0.40 0.76 -0.34 0.45 0.79 -0.32 2.25 0.68 0.17 0.07
C 1.39 0.25 -1.43 1.37 0.28 -1.41 -1.03 1.22 0.57 0.03
O 2.24 -0.72 -0.92 2.26 -0.71 -0.93 3.03 3.48 -0.80 0.05
C -1.51 0.15 1.27 -1.49 0.13 1.28 0.95 -1.66 0.44 0.03
O -2.34 -0.90 1.52 -2.34 -0.89 1.56 -0.10 0.19 0.04 0.00
F -0.72 0.44 2.41 -0.71 0.45 2.39 -0.46 0.08 -0.54 0.00
H 1.02 1.18 0.49 1.02 1.17 0.53 -0.52 -0.38 -0.39 -0.01
H -0.17 1.62 -0.68 -0.16 1.63 -0.68 -0.30 -0.03 -0.20 0.00
H 1.98 1.11 -1.77 1.99 1.10 -1.77 -0.08 -0.52 0.10 0.00
H 0.79 -0.12 -2.24 0.78 -0.10 -2.25 -0.08 -0.22 -0.56 0.00
H 1.76 -1.45 -0.73 1.73 -1.48 -0.74 -2.53 -3.81 0.95 0.09
H -2.05 1.04 1.01 -2.05 1.03 1.04 -0.22 0.25 0.05 0.00
H -1.91 -1.73 1.24 -1.92 -1.70 1.25 -0.03 0.66 0.04 0.01

Sum of the work: 0.31 eV. Energy above the relaxed shape: 0.32 eV

# C=C(C)C=C=CP(C)C

22
positions, relaxed positions, forces, work
C 2.07 1.53 -2.50 2.07 1.66 -2.33 2.34 3.02 9.87 1.04
C 1.53 0.76 -1.41 1.47 0.74 -1.56 -3.68 -1.01 -17.23 1.41
C 0.52 -0.26 -2.16 0.55 -0.30 -2.12 1.39 -1.34 1.44 0.08
C 1.70 0.75 -0.17 1.69 0.75 -0.11 3.69 2.49 8.95 0.25
C 1.24 -0.14 0.66 1.15 -0.12 0.72 -4.54 -2.60 4.76 0.32
C 0.42 -0.88 1.59 0.56 -0.93 1.55 4.79 1.75 -4.09 0.37
P -1.16 -0.65 2.35 -1.01 -0.56 2.41 5.46 5.77 4.82 0.81
C -1.50 0.80 1.43 -1.53 0.95 1.52 -2.57 5.68 12.06 1.01
C -2.05 -1.64 1.54 -2.08 -1.80 1.57 -1.22 -10.15 -2.69 0.79
H 2.04 1.72 -3.49 1.91 1.67 -3.40 -0.79 -0.41 -2.57 -0.05
H 2.68 2.49 -1.82 2.72 2.41 -1.91 -1.09 -2.41 -2.50 0.19
H 0.87 -1.30 -1.86 0.89 -1.30 -1.84 -0.52 0.91 -0.55 -0.01
H 0.54 -0.19 -3.26 0.51 -0.24 -3.20 0.28 0.16 0.73 0.01
H -0.52 -0.21 -1.85 -0.45 -0.19 -1.72 -0.03 0.33 0.29 0.02
H 2.44 1.57 0.14 2.36 1.50 0.29 -0.85 -1.03 0.35 0.10
H 0.93 -1.79 1.77 1.04 -1.87 1.82 0.25 -1.06 0.54 0.07
H -1.43 0.85 0.52 -1.50 0.81 0.44 0.45 -0.01 -9.59 0.37
H -2.66 1.14 1.87 -2.54 1.20 1.83 3.06 -0.68 -1.66 0.20
H -0.77 1.75 1.86 -0.88 1.78 1.78 -2.03 -2.62 -1.00 0.11
H -1.74 -2.81 1.87 -1.77 -2.80 1.85 -0.04 2.59 -0.78 0.02
H -2.05 -1.73 0.51 -2.04 -1.70 0.49 -0.17 0.33 -2.37 0.03
H -2.94 -1.80 1.96 -3.11 -1.67 1.91 -4.20 0.28 1.23 0.34

Sum of the work: 7.47 eV. Energy above the relaxed shape: 7.30 eV